## Heats of reaction (calculated, gas phase, 298.15 K, ±3 kJ/mol)

{"reaction": "Nc1n[nH]c(Cc2ccccc2)c1[N+](=O)[O-] + O = Nc1cc(Cc2ccccc2)[nH]n1 + O[N+](=O)[O-]", "type": "reverse of the nitration of the aromatic ring with nitric acid", "delta_h_kj_per_mol": 144, "delta_g_kj_per_mol": 135, "log10_k": -23.7}
{"reaction": "Nc1cc(C(Cl)c2ccccc2)[nH]n1 + Cl = Nc1cc(Cc2ccccc2)[nH]n1 + ClCl", "type": "reverse of the chlorination of a saturated carbon", "delta_h_kj_per_mol": 115, "delta_g_kj_per_mol": 112, "log10_k": -19.7}
{"reaction": "Nc1cc(Cc2ccc(Cl)cc2)[nH]n1 + Cl = Nc1cc(Cc2ccccc2)[nH]n1 + ClCl", "type": "reverse of the chlorination of the aromatic ring", "delta_h_kj_per_mol": 122, "delta_g_kj_per_mol": 119, "log10_k": -20.8}
{"reaction": "Nc1cc(Cc2ccccc2Cl)[nH]n1 + Cl = Nc1cc(Cc2ccccc2)[nH]n1 + ClCl", "type": "reverse of the chlorination of the aromatic ring", "delta_h_kj_per_mol": 125, "delta_g_kj_per_mol": 121, "log10_k": -21.2}
{"reaction": "Nc1cc(Cc2ccccc2Cl)n[nH]1 + Cl = Nc1cc(Cc2ccccc2)n[nH]1 + ClCl", "type": "reverse of the chlorination of the aromatic ring", "delta_h_kj_per_mol": 125, "delta_g_kj_per_mol": 122, "log10_k": -21.3}
{"reaction": "Nc1cc(Cc2ccc([N+](=O)[O-])cc2)n[nH]1 + O = Nc1cc(Cc2ccccc2)n[nH]1 + O[N+](=O)[O-]", "type": "reverse of the nitration of the aromatic ring with nitric acid", "delta_h_kj_per_mol": 132, "delta_g_kj_per_mol": 125, "log10_k": -21.9}
{"reaction": "Nc1cc(Cc2ccccc2[N+](=O)[O-])n[nH]1 + O = Nc1cc(Cc2ccccc2)n[nH]1 + O[N+](=O)[O-]", "type": "reverse of the nitration of the aromatic ring with nitric acid", "delta_h_kj_per_mol": 121, "delta_g_kj_per_mol": 113, "log10_k": -19.7}
{"reaction": "Cc1cc(N)[nH]n1 + Cc1ccccc1 = Nc1cc(Cc2ccccc2)n[nH]1 + C", "type": "reverse of the exchange of groups with methane", "delta_h_kj_per_mol": -11, "delta_g_kj_per_mol": 2, "log10_k": -0.4}
{"reaction": "Nc1n[nH]c(Cl)c1Cl + Cl = Nc1cc(Cl)[nH]n1 + ClCl", "type": "reverse of the chlorination of the aromatic ring", "delta_h_kj_per_mol": 109, "delta_g_kj_per_mol": 107, "log10_k": -18.8}
{"reaction": "Nc1n[nH]c(Cl)c1[N+](=O)[O-] + O = Nc1cc(Cl)[nH]n1 + O[N+](=O)[O-]", "type": "reverse of the nitration of the aromatic ring with nitric acid", "delta_h_kj_per_mol": 119, "delta_g_kj_per_mol": 112, "log10_k": -19.5}
{"reaction": "Nc1[nH]nc(Cl)c1[N+](=O)[O-] + O = Nc1cc(Cl)n[nH]1 + O[N+](=O)[O-]", "type": "reverse of the nitration of the aromatic ring with nitric acid", "delta_h_kj_per_mol": 124, "delta_g_kj_per_mol": 116, "log10_k": -20.3}
{"reaction": "Nc1[nH]nc(Cl)c1Cl + Cl = Nc1cc(Cl)n[nH]1 + ClCl", "type": "reverse of the chlorination of the aromatic ring", "delta_h_kj_per_mol": 109, "delta_g_kj_per_mol": 108, "log10_k": -18.8}
{"reaction": "Nc1n[nH]c(O)c1Cl + Cl = Nc1cc(O)[nH]n1 + ClCl", "type": "reverse of the chlorination of the aromatic ring", "delta_h_kj_per_mol": 115, "delta_g_kj_per_mol": 113, "log10_k": -19.8}
{"reaction": "Nc1n[nH]c(O)c1[N+](=O)[O-] + O = Nc1cc(O)[nH]n1 + O[N+](=O)[O-]", "type": "reverse of the nitration of the aromatic ring with nitric acid", "delta_h_kj_per_mol": 160, "delta_g_kj_per_mol": 150, "log10_k": -26.2}
{"reaction": "Nc1ccc(-c2cc(C=O)n[nH]2)cc1[N+](=O)[O-] + O = Nc1ccc(-c2cc(C=O)n[nH]2)cc1 + O[N+](=O)[O-]", "type": "reverse of the nitration of the aromatic ring with nitric acid", "delta_h_kj_per_mol": 131, "delta_g_kj_per_mol": 125, "log10_k": -21.9}
{"reaction": "Nc1ccc(-c2[nH]nc(C=O)c2Cl)cc1 + Cl = Nc1ccc(-c2cc(C=O)n[nH]2)cc1 + ClCl", "type": "reverse of the chlorination of the aromatic ring", "delta_h_kj_per_mol": 101, "delta_g_kj_per_mol": 98, "log10_k": -17.2}
{"reaction": "CN=Cc1cc(-c2ccc(N)cc2)[nH]n1 + O = Nc1ccc(-c2cc(C=O)n[nH]2)cc1 + CN", "type": "reverse of the imine formation with methylamine", "delta_h_kj_per_mol": 23, "delta_g_kj_per_mol": 17, "log10_k": -3.0}
{"reaction": "COC(O)c1cc(-c2ccc(N)cc2)[nH]n1 = Nc1ccc(-c2cc(C=O)n[nH]2)cc1 + CO", "type": "reverse of the addition of methanol to the carbonyl group", "delta_h_kj_per_mol": 35, "delta_g_kj_per_mol": -18, "log10_k": 3.2}